# Effects of one substituent (computed, gas phase, 298.15 K, ±2 kJ/mol)

## Bond dissociation enthalpy

substituent	molecule	product	bond dissociation enthalpy (kJ/mol)
acetyl	CC(=O)COc1cccc(C)c1	CC(=O)COc1[c]ccc(C)c1 + [H]	473
acetoxy	CC(=O)OCOc1cccc(C)c1	CC(=O)OCOc1[c]ccc(C)c1 + [H]	474
methyl	CCOc1cccc(C)c1	CCOc1[c]ccc(C)c1 + [H]	472
bromo	Cc1cccc(OCBr)c1	Cc1cc[c]c(OCBr)c1 + [H]	473
isopropyl	Cc1cccc(OCC(C)C)c1	Cc1cc[c]c(OCC(C)C)c1 + [H]	472
methoxy	COCOc1cccc(C)c1	COCOc1[c]ccc(C)c1 + [H]	475
benzyl	Cc1cccc(OCCc2ccccc2)c1	Cc1cc[c]c(OCCc2ccccc2)c1 + [H]	472
H	COc1cccc(C)c1	COc1[c]ccc(C)c1 + [H]	472

substituent	molecule	product	bond dissociation enthalpy (kJ/mol)
nitro	CC(=O)NCNS(=O)(=O)c1cccc([N+](=O)[O-])c1	CC(=O)NCNS(=O)(=O)c1cc[c]c([N+](=O)[O-])c1 + [H]	485
ethynyl	C#Cc1cccc(S(=O)(=O)NCNC(C)=O)c1	C#Cc1[c]ccc(S(=O)(=O)NCNC(C)=O)c1 + [H]	479
carboxy	CC(=O)NCNS(=O)(=O)c1cccc(C(=O)O)c1	CC(=O)NCNS(=O)(=O)c1cc[c]c(C(=O)O)c1 + [H]	478
aminomethyl	CC(=O)NCNS(=O)(=O)c1cccc(CN)c1	CC(=O)NCNS(=O)(=O)c1cc[c]c(CN)c1 + [H]	472
carbamoyl	CC(=O)NCNS(=O)(=O)c1cccc(C(N)=O)c1	CC(=O)NCNS(=O)(=O)c1cc[c]c(C(N)=O)c1 + [H]	482
methyl	CC(=O)NCNS(=O)(=O)c1cccc(C)c1	CC(=O)NCNS(=O)(=O)c1cc[c]c(C)c1 + [H]	467
hydroxy	CC(=O)NCNS(=O)(=O)c1cccc(O)c1	CC(=O)NCNS(=O)(=O)c1cc[c]c(O)c1 + [H]	476
amino	CC(=O)NCNS(=O)(=O)c1cccc(N)c1	CC(=O)NCNS(=O)(=O)c1cc[c]c(N)c1 + [H]	475

## Deprotonation enthalpy

substituent	molecule	product	deprotonation enthalpy (kJ/mol)
formyl	C=CCNCC=O	C=CC[N-]CC=O	1574
methoxy	C=CCNCOC	C=CC[N-]COC	1587
vinyl	C=CCNCC=C	C=CC[N-]CC=C	1612
isopropyl	C=CCNCC(C)C	C=CC[N-]CC(C)C	1610
hydroxy	C=CCNCO	C=CC[N-]CO	1581
methyl	C=CCNCC	C=CC[N-]CC	1623
ethyl	C=CCNCCC	C=CC[N-]CCC	1618
dimethylamino	C=CCNCN(C)C	C=CC[N-]CN(C)C	1600